## Proton affinity by substituent (calculated, isolated molecules, 298.15 K, ±2 kJ/mol)

| substituent | molecule | product | proton affinity (kJ/mol) |
| --- | --- | --- | --- |
| cyano | N#CC1CCN(CN)C1 | N#CC1CC[NH+](CN)C1 | 942 |
| nitro | NCN1CCC([N+](=O)[O-])C1 | NC[NH+]1CCC([N+](=O)[O-])C1 | 954 |
| fluoro | NCN1CCC(F)C1 | NC[NH+]1CCC(F)C1 | 965 |
| bromo | NCN1CCC(Br)C1 | NC[NH+]1CCC(Br)C1 | 968 |
| ethynyl | C#CC1CCN(CN)C1 | C#CC1CC[NH+](CN)C1 | 976 |
| H | NCN1CCCC1 | NC[NH+]1CCCC1 | 976 |
| mercapto | NCN1CCC(S)C1 | NC[NH+]1CCC(S)C1 | 976 |
| methylsulfonyl | CS(=O)(=O)C1CCN(CN)C1 | CS(=O)(=O)C1CC[NH+](CN)C1 | 976 |
| vinyl | C=CC1CCN(CN)C1 | C=CC1CC[NH+](CN)C1 | 977 |
| phenyl | NCN1CCC(c2ccccc2)C1 | NC[NH+]1CCC(c2ccccc2)C1 | 979 |
| methyl | CC1CCN(CN)C1 | CC1CC[NH+](CN)C1 | 982 |
| hydroxy | NCN1CCC(O)C1 | NC[NH+]1CCC(O)C1 | 982 |
| formyl | NCN1CCC(C=O)C1 | NC[NH+]1CCC(C=O)C1 | 983 |
| methylthio | CSC1CCN(CN)C1 | CSC1CC[NH+](CN)C1 | 985 |
| tert-butyl | CC(C)(C)C1CCN(CN)C1 | CC(C)(C)C1CC[NH+](CN)C1 | 985 |
| methoxy | COC1CCN(CN)C1 | COC1CC[NH+](CN)C1 | 991 |
| acetoxy | CC(=O)OC1CCN(CN)C1 | CC(=O)OC1CC[NH+](CN)C1 | 994 |
| methoxycarbonyl | COC(=O)C1CCN(CN)C1 | COC(=O)C1CC[NH+](CN)C1 | 999 |
| acetyl | CC(=O)C1CCN(CN)C1 | CC(=O)C1CC[NH+](CN)C1 | 999 |
| amino | NCN1CCC(N)C1 | NC[NH+]1CCC(N)C1 | 1003 |